Interaction energies (computed, gas phase, molecules kept rigid in the shapes that they have in contact, zero with the same shapes far apart, ±0.1 kcal/mol)

NC[C@@H](O)N=O and c1ccoc1, C···C

distance (Å): interaction energy (kcal/mol)
3.05: -2.1
3.25: -4.2
3.45: -4.7
3.65: -4.5
3.85: -3.9
4.15: -3.0
4.45: -2.3
4.95: -1.4
5.45: -0.9
6.45: -0.4
7.45: -0.2
9.45: -0.1

c1cnc[nH]1 and c1cnc[nH]1, N···H

1.54: -4.7
1.74: -9.0
1.94: -9.9
2.14: -9.4
2.34: -8.3
2.64: -6.6
2.94: -5.1
3.44: -3.4
3.94: -2.3
4.94: -1.2
5.94: -0.7
7.94: -0.4

CC(=O)[C@@H](O)Br and C, C···C

3.09: -0.7
3.29: -1.7
3.49: -1.9
3.69: -1.8
3.89: -1.5
4.19: -1.1
4.49: -0.8
4.99: -0.4
5.49: -0.3
6.49: -0.1
7.49: -0.1
9.49: 0.0

CC(=O)OCBr and CCl, Br···Cl

3.71: -3.7
3.91: -4.3
4.11: -4.5
4.31: -4.4
4.51: -4.1
4.81: -3.6
5.11: -3.1
5.61: -2.2
6.11: -1.6
7.11: -0.8
8.11: -0.4
10.11: -0.2

[NH4+] and C1=CCC=C1, H···C

1.76: -11.9
1.96: -16.9
2.16: -18.1
2.36: -17.4
2.56: -15.8
2.86: -13.1
3.16: -10.6
3.66: -7.4
4.16: -5.3
5.16: -2.9
6.16: -1.7
8.16: -0.8

CN(C)[C@@H](O)S and CC=O, N···C

2.55: -2.5
2.75: -4.8
2.95: -5.4
3.15: -5.1
3.35: -4.5
3.65: -3.4
3.95: -2.6
4.45: -1.6
4.95: -1.0
5.95: -0.4
6.95: -0.2
8.95: -0.1